Reaction enthalpies from bond strengths (computed, gas phase, 298.15 K, bond dissociation enthalpies in kcal/mol, ±0.5 kcal/mol):

FN1CCOCC1 + O → ON1CCOCC1 + F
Broken: N-F in FN1CCOCC1 71.4, O-H in O 118.6
Formed: N-O in ON1CCOCC1 62.9, F-H in F 136.3
ΔH = 190.0 - 199.2 = -9.2 kcal/mol

N#CC1CN(N)CCO1 + [H][H] → C#N + NN1CCOCC1
Broken: C-C in N#CC1CN(N)CCO1 114.4, H-H in [H][H] 104.1
Formed: C-H in C#N 126.3, C-H in NN1CCOCC1 96.9
ΔH = 218.5 - 223.2 = -4.7 kcal/mol